Bonds broken and formed (calculated, isolated molecules, 298.15 K, bond dissociation enthalpies in kJ/mol, ±2 kJ/mol)

C=CC(Br)OC(C)=N + Cl (hydrogen chloride) -> C=CCl (vinyl chloride) + CC(=N)OCBr; broken C-C in C=CC(Br)OC(C)=N 423.0, Cl-H in Cl (hydrogen chloride) 431.1; formed C-Cl in C=CCl (vinyl chloride) 396.0, C-H in CC(=N)OCBr 408.9; ΔH 854.1 - 804.9 = 49.2 kJ/mol

CC(=O)n1cnnn1 + [H][H] (hydrogen) -> CC=O (acetaldehyde) + c1nnn[nH]1; broken C-N in CC(=O)n1cnnn1 410.3, H-H in [H][H] (hydrogen) 435.4; formed C-H in CC=O (acetaldehyde) 372.9, N-H in c1nnn[nH]1 466.9; ΔH 845.7 - 839.8 = 5.9 kJ/mol

CC1CC(Br)CC1F + Cl (hydrogen chloride) -> CC1CC(Br)C(Cl)C1F + [H][H] (hydrogen); broken C-H in CC1CC(Br)CC1F 402.4, Cl-H in Cl (hydrogen chloride) 431.1; formed C-Cl in CC1CC(Br)C(Cl)C1F 327.5, H-H in [H][H] (hydrogen) 435.4; ΔH 833.5 - 762.9 = 70.6 kJ/mol

NCC(Cl)CF + N (ammonia) -> NN (hydrazine) + CC(Cl)CF; broken N-C in NCC(Cl)CF 366.5, N-H in N (ammonia) 448.6; formed N-N in NN (hydrazine) 273.5, C-H in CC(Cl)CF 431.1; ΔH 815.1 - 704.6 = 110.5 kJ/mol